Effects of one substituent (calculated, isolated molecules)

Length of the C-C bond

{"substituent": "H", "molecule": "CC(=N)OCc1ccc([N+](=O)[O-])cc1", "length_of_the_c_c_bond_angstrom": 1.496}
{"substituent": "methoxy", "molecule": "COCC(=N)OCc1ccc([N+](=O)[O-])cc1", "length_of_the_c_c_bond_angstrom": 1.503}
{"substituent": "acetoxy", "molecule": "CC(=O)OCC(=N)OCc1ccc([N+](=O)[O-])cc1", "length_of_the_c_c_bond_angstrom": 1.503}
{"substituent": "ethynyl", "molecule": "C#CCC(=N)OCc1ccc([N+](=O)[O-])cc1", "length_of_the_c_c_bond_angstrom": 1.512}
{"substituent": "isopropyl", "molecule": "CC(C)CC(=N)OCc1ccc([N+](=O)[O-])cc1", "length_of_the_c_c_bond_angstrom": 1.502}
{"substituent": "acetyl", "molecule": "CC(=O)CC(=N)OCc1ccc([N+](=O)[O-])cc1", "length_of_the_c_c_bond_angstrom": 1.504}
{"substituent": "cyclobutyl", "molecule": "N=C(CC1CCC1)OCc1ccc([N+](=O)[O-])cc1", "length_of_the_c_c_bond_angstrom": 1.501}
{"substituent": "dihydroxyboryl", "molecule": "N=C(CB(O)O)OCc1ccc([N+](=O)[O-])cc1", "length_of_the_c_c_bond_angstrom": 1.495}

{"substituent": "methoxymethyl", "molecule": "COCCC(=S)[N+](=O)[O-]", "length_of_the_c_c_bond_angstrom": 1.496}
{"substituent": "aminomethyl", "molecule": "NCCC(=S)[N+](=O)[O-]", "length_of_the_c_c_bond_angstrom": 1.490}
{"substituent": "acetoxy", "molecule": "CC(=O)OCC(=S)[N+](=O)[O-]", "length_of_the_c_c_bond_angstrom": 1.506}
{"substituent": "H", "molecule": "CC(=S)[N+](=O)[O-]", "length_of_the_c_c_bond_angstrom": 1.487}
{"substituent": "4-nitrophenyl", "molecule": "O=[N+]([O-])C(=S)Cc1ccc([N+](=O)[O-])cc1", "length_of_the_c_c_bond_angstrom": 1.500}
{"substituent": "4-pyridyl", "molecule": "O=[N+]([O-])C(=S)Cc1ccncc1", "length_of_the_c_c_bond_angstrom": 1.499}

Length of the C:N bond

{"substituent": "mercapto", "molecule": "Sc1cc(S)on1", "length_of_the_c_n_bond_angstrom": 1.309}
{"substituent": "dimethylamino", "molecule": "CN(C)c1cc(S)no1", "length_of_the_c_n_bond_angstrom": 1.309}
{"substituent": "4-aminophenyl", "molecule": "Nc1ccc(-c2cc(S)no2)cc1", "length_of_the_c_n_bond_angstrom": 1.310}
{"substituent": "methylthio", "molecule": "CSc1cc(S)no1", "length_of_the_c_n_bond_angstrom": 1.310}
{"substituent": "formyl", "molecule": "O=Cc1cc(S)no1", "length_of_the_c_n_bond_angstrom": 1.315}
{"substituent": "dimethylphosphino", "molecule": "CP(C)c1cc(S)no1", "length_of_the_c_n_bond_angstrom": 1.309}
{"substituent": "H", "molecule": "Sc1ccon1", "length_of_the_c_n_bond_angstrom": 1.310}
{"substituent": "vinyl", "molecule": "C=Cc1cc(S)no1", "length_of_the_c_n_bond_angstrom": 1.310}
{"substituent": "methylsulfonyl", "molecule": "CS(=O)(=O)c1cc(S)no1", "length_of_the_c_n_bond_angstrom": 1.312}
{"substituent": "fluoro", "molecule": "Fc1cc(S)no1", "length_of_the_c_n_bond_angstrom": 1.312}
{"substituent": "carboxy", "molecule": "O=C(O)c1cc(S)no1", "length_of_the_c_n_bond_angstrom": 1.313}
{"substituent": "propynyl", "molecule": "CC#Cc1cc(S)no1", "length_of_the_c_n_bond_angstrom": 1.311}
{"substituent": "benzyl", "molecule": "Sc1cc(Cc2ccccc2)on1", "length_of_the_c_n_bond_angstrom": 1.309}
{"substituent": "trifluoromethyl", "molecule": "FC(F)(F)c1cc(S)no1", "length_of_the_c_n_bond_angstrom": 1.310}